Reaction enthalpies from bond strengths (computed, isolated molecules, 298.15 K, bond dissociation enthalpies in kJ/mol, from a machine-learned potential, ±1.9 kJ/mol)

FC(F)(F)C(Cl)Cl + O (water) → OC(F)(F)F + ClCCl (dichloromethane)
Broken: C-C in FC(F)(F)C(Cl)Cl 371.8, O-H in O (water) 496.4
Formed: C-O in OC(F)(F)F 479.6, C-H in ClCCl (dichloromethane) 400.8
ΔH = 868.2 - 880.4 = -12.2 kJ/mol

FC(F)C(Cl)Cl + ClCl (chlorine) → FC(F)(Cl)C(Cl)Cl + Cl (hydrogen chloride)
Broken: C-H in FC(F)C(Cl)Cl 428.5, Cl-Cl in ClCl (chlorine) 242.0
Formed: C-Cl in FC(F)(Cl)C(Cl)Cl 352.4, H-Cl in Cl (hydrogen chloride) 431.1
ΔH = 670.5 - 783.5 = -113.0 kJ/mol